Calculated positions (Å), relaxed positions (Å), forces (eV/Å, ±0.009) and work on the way back, half of force times distance (eV), a distorted molecule. Atoms in the order of the SMILES, hydrogens last

CN(/C=C/C=O)CB(O)O:

atom x y z x0 y0 z0 Fx Fy Fz work
C1 1.334 -1.057 -1.698 1.263 -1.019 -1.606 -3.267 5.016 -1.142 0.159
N2 0.737 -0.006 -0.727 0.691 -0.055 -0.693 -1.900 -2.001 -1.166 0.073
C3 -0.573 0.466 -1.016 -0.457 0.574 -0.981 3.456 2.286 1.693 0.354
C4 -1.127 1.410 -0.006 -1.197 1.372 -0.157 -6.847 -5.734 -25.011 2.237
C5 -2.281 1.997 -0.685 -2.400 1.990 -0.684 -3.289 -0.310 -3.082 0.195
O6 -2.810 1.726 -1.958 -2.835 1.841 -1.814 3.105 1.377 6.481 0.507
C7 1.348 -0.119 0.704 1.265 0.001 0.644 -5.662 2.187 -1.121 0.400
B8 0.385 -1.045 1.751 0.535 -0.927 1.710 7.608 1.798 0.568 0.665
O9 1.284 -1.354 2.835 1.270 -1.346 2.772 -3.540 -1.032 -0.824 0.047
O10 -0.850 -1.363 1.814 -0.764 -1.309 1.603 -5.245 1.991 -4.694 0.323
H11 0.586 -1.056 -2.596 0.750 -0.962 -2.563 2.192 0.843 0.775 0.232
H12 1.151 -1.995 -1.441 1.164 -2.035 -1.216 -0.141 -4.113 2.244 0.334
H13 2.357 -0.776 -1.747 2.321 -0.810 -1.758 0.720 -0.163 -1.005 -0.005
H14 -0.938 0.514 -2.196 -0.831 0.426 -1.987 0.660 -0.395 3.602 0.429
H15 -0.911 1.532 0.776 -0.914 1.591 0.863 5.589 3.151 19.493 0.933
H16 -2.877 2.701 -0.011 -2.940 2.637 0.028 0.514 -0.580 -1.239 -0.022
H17 2.328 -0.288 0.457 2.316 -0.278 0.573 2.386 -1.069 0.327 -0.001
H18 1.279 0.951 1.104 1.250 1.038 0.991 0.224 -1.275 -0.326 -0.040
H19 0.588 -1.875 3.319 0.746 -1.858 3.392 1.583 0.390 0.528 0.148
H20 -1.353 -0.785 0.866 -1.232 -0.874 0.884 1.852 -2.369 3.901 0.253

Sum of the work: 7.220 eV. Energy above the relaxed shape: 7.086 eV